Calculated conformers of COC(CO)(C[S@@](C)=O)OC (isolated molecules, atoms numbered as in the SMILES, hydrogens last, from a machine-learned potential, ±0.4 kJ/mol)

conformer: shape | ΔE (kJ/mol)
1: C1-O2-C3-C4 179°; O2-C3-C4-O5 -166°; C3-C4-O5-H17 -80°; O2-C3-C6-S7 -166°; C3-C6-S7-C8 -55°; hydrogen bond O5-H···O9 1.77 Å | 0.0
2: C1-O2-C3-C4 -52°; O2-C3-C4-O5 -67°; C3-C4-O5-H17 -85°; O2-C3-C6-S7 177°; C3-C6-S7-C8 176°; hydrogen bond O5-H···O9 1.98 Å | 6.0
3: C1-O2-C3-C4 56°; O2-C3-C4-O5 161°; C3-C4-O5-H17 -84°; O2-C3-C6-S7 -67°; C3-C6-S7-C8 178°; hydrogen bond O5-H···O9 1.89 Å | 7.9
4: C1-O2-C3-C4 175°; O2-C3-C4-O5 177°; C3-C4-O5-H17 -46°; O2-C3-C6-S7 56°; C3-C6-S7-C8 109° | 20.5
5: C1-O2-C3-C4 -174°; O2-C3-C4-O5 64°; C3-C4-O5-H17 -58°; O2-C3-C6-S7 87°; C3-C6-S7-C8 90° | 23.8